# Reaction enthalpies from bond strengths, computed (isolated molecules, 298.15 K, bond dissociation enthalpies in kcal/mol, ±0.5 kcal/mol)

N#CC=C=CC1CCC1 + hydrogen bromide, Br -> bromocyclobutane, BrC1CCC1 + C=C=CC#N
Broken: C-C in N#CC=C=CC1CCC1 79.3, Br-H in hydrogen bromide, Br 87.2
Formed: C-Br in bromocyclobutane, BrC1CCC1 73.0, C-H in C=C=CC#N 88.1
ΔH = 166.5 - 161.1 = 5.4 kcal/mol

NCC=C=CC(F)(F)F + hydrogen fluoride, F -> fluorine, FF + NCC=C=CC(F)F
Broken: F-C in NCC=C=CC(F)(F)F 118.9, F-H in hydrogen fluoride, F 136.3
Formed: F-F in fluorine, FF 38.3, C-H in NCC=C=CC(F)F 94.8
ΔH = 255.2 - 133.1 = 122.1 kcal/mol